## Tautomeric equilibria, calculated (isolated molecules, 298.15 K, ±3 kJ/mol)

tautomer A: tautomer B | ΔH (A to B) (kJ/mol) | ΔG (A to B) (kJ/mol)
CC(=O)C(N)C(=O)OCCc1ccccc1: C=C(O)C(=N)C(O)OCCc1ccccc1 | 122.5 | 126.6
CC(=O)C(N)C(=O)OCCc1ccccc1: C=C(O)C(N)C(=O)OCCc1ccccc1 | 45.0 | 47.1
CC(=O)C(N)C(=O)OCCc1ccccc1: CC(O)=C(N)C(=O)OCCc1ccccc1 | -2.4 | -0.5
CC(=O)C(N)C(=O)OCCc1ccccc1: C=C(O)C(N)=C(O)OCCc1ccccc1 | 127.7 | 131.5